A distorted molecule, computed positions (Å) and forces (eV/Å, ±0.009). Atoms in the order of the SMILES, hydrogens last

**C=CC/C=C\C(=O)OC[N+](=O)[O-]**

Energy above the relaxed shape: 1.156 eV

{"atoms": ["C", "C", "C", "C", "C", "C", "O", "O", "C", "N", "O", "O", "H", "H", "H", "H", "H", "H", "H", "H", "H"],
 "positions": [[-3.943, -0.757, -0.489], [-2.645, -0.748, -0.26], [-1.914, 0.516, 0.148], [-1.02, 1.026, -0.882], [0.267, 0.732, -1.12], [1.112, -0.063, -0.182], [0.67, -0.767, 0.715], [2.435, 0.133, -0.525], [3.224, -0.509, 0.406], [3.393, 0.281, 1.668], [4.272, -0.225, 2.427], [2.767, 1.296, 1.734], [-4.433, -1.793, -0.704], [-4.615, 0.042, -0.264], [-1.94, -1.682, -0.383], [-1.358, 0.372, 0.993], [-2.68, 1.378, 0.326], [-1.477, 1.677, -1.653], [0.795, 1.277, -2.021], [4.203, -0.559, -0.137], [2.848, -1.556, 0.677]],
 "forces": [[-1.349, -3.459, -0.08], [2.376, -0.704, -0.083], [-2.991, 1.698, -0.97], [0.418, 0.437, -2.272], [1.292, 1.213, -1.17], [-1.965, 0.415, -0.787], [1.463, 0.853, -1.098], [-1.496, -0.663, 1.407], [1.742, -2.216, -1.134], [2.201, -2.113, -0.283], [-2.003, 1.507, -0.863], [-0.173, 0.9, 1.164], [0.783, 2.107, 0.162], [-0.061, 0.549, -0.143], [-1.692, 1.859, 0.153], [1.152, -0.564, 2.438], [1.08, -1.647, -0.032], [0.196, -0.39, 0.546], [-0.967, -1.372, 2.042], [-0.562, -0.104, 1.227], [0.557, 1.695, -0.222]]}